## Geometry and vibrations (computed, isolated molecules, Å, at the energy minimum)

### CC(C)CC(=O)/C=C/Cc1ccccc1, C14H18O

33
CC(C)CC(=O)/C=C/Cc1ccccc1 C14H18O
C -3.629 0.645 -2.015
C -2.337 1.348 -2.414
C -2.548 2.854 -2.492
C -1.216 1.022 -1.439
C -0.707 -0.400 -1.509
O -1.043 -1.167 -2.390
C 0.252 -0.793 -0.442
C 0.768 -2.024 -0.406
C 1.737 -2.543 0.614
C 2.114 -1.550 1.677
C 1.388 -1.471 2.864
C 1.709 -0.527 3.833
C 2.764 0.355 3.624
C 3.494 0.285 2.442
C 3.169 -0.661 1.477
H -3.491 -0.433 -1.960
H -3.970 1.003 -1.041
H -4.418 0.849 -2.738
H -2.036 0.979 -3.397
H -3.348 3.098 -3.191
H -2.826 3.255 -1.516
H -1.644 3.367 -2.820
H -1.525 1.229 -0.409
H -0.347 1.667 -1.617
H 0.515 -0.052 0.303
H 0.459 -2.716 -1.184
H 1.303 -3.434 1.074
H 2.633 -2.887 0.089
H 0.565 -2.155 3.029
H 1.139 -0.481 4.750
H 3.018 1.087 4.377
H 4.318 0.965 2.273
H 3.739 -0.711 0.557

Harmonic vibrations (cm^-1): 22, 26, 38, 41, 95, 112, 143, 189, 193, 229, 238, 265, 302, 335, 346, 410, 412, 428, 447, 502, 546, 619, 629, 711, 728, 768, 770, 817, 850, 860, 901, 923, 933, 942, 952, 981, 987, 988, 999, 1006, 1019, 1021, 1050, 1093, 1100, 1123, 1172, 1178, 1199, 1205, 1208, 1233, 1255, 1281, 1323, 1334, 1338, 1362, 1369, 1377, 1405, 1410, 1421, 1452, 1474, 1488, 1495, 1501, 1512, 1520, 1535, 1634, 1656, 1684, 1753, 3006, 3024, 3026, 3027, 3041, 3057, 3062, 3095, 3102, 3109, 3129, 3156, 3171, 3172, 3173, 3187, 3196, 3208
Zero-point energy: 178.4 kcal/mol
Entropy at 298.15 K (vibrations below 60 cm^-1 counted as 60): 523.2 J/(mol K)
Rotational constants (GHz): 1.075, 0.245, 0.222

### c1ccc(Cc2noc3ncncc23)cc1, C12H9N3O

25
c1ccc(Cc2noc3ncncc23)cc1 C12H9N3O
C 2.882 -1.382 -1.296
C 1.815 -2.158 -0.852
C 0.517 -1.671 -0.936
C 0.269 -0.405 -1.465
C -1.144 0.125 -1.538
C -1.782 0.185 -0.190
N -2.967 -0.319 0.007
O -3.316 -0.104 1.361
C -2.292 0.533 1.942
N -2.286 0.884 3.214
C -1.150 1.493 3.559
N -0.080 1.757 2.791
C -0.133 1.383 1.514
C -1.271 0.751 1.025
C 1.341 0.365 -1.907
C 2.643 -0.120 -1.825
H 3.892 -1.760 -1.229
H 1.995 -3.141 -0.441
H -0.311 -2.276 -0.586
H -1.134 1.127 -1.968
H -1.767 -0.500 -2.177
H -1.079 1.812 4.589
H 0.733 1.584 0.898
H 1.158 1.349 -2.320
H 3.467 0.488 -2.172

Harmonic vibrations (cm^-1): 17, 28, 50, 149, 170, 218, 261, 314, 348, 410, 417, 465, 493, 556, 578, 593, 608, 630, 677, 712, 742, 785, 797, 816, 837, 862, 894, 923, 932, 950, 956, 990, 1009, 1009, 1019, 1050, 1095, 1102, 1160, 1174, 1198, 1201, 1227, 1255, 1298, 1316, 1333, 1344, 1367, 1398, 1437, 1476, 1481, 1491, 1534, 1560, 1630, 1635, 1649, 1655, 3051, 3103, 3171, 3172, 3185, 3189, 3199, 3204, 3210
Zero-point energy: 119.8 kcal/mol
Entropy at 298.15 K (vibrations below 60 cm^-1 counted as 60): 451.7 J/(mol K)
Rotational constants (GHz): 1.051, 0.366, 0.313

### C[C@@H]1CC[C@H](C(C)(C)C)C1=O, C10H18O

29
C[C@@H]1CC[C@H](C(C)(C)C)C1=O C10H18O
C 0.542 -2.350 1.788
C 0.405 -0.870 2.144
C -1.048 -0.398 2.189
C -1.362 -0.005 0.740
C -0.083 0.686 0.252
C 0.118 0.794 -1.272
C 0.427 -0.573 -1.883
C -1.160 1.348 -1.901
C 1.267 1.755 -1.577
C 1.022 -0.042 1.022
O 2.207 -0.000 0.788
H 1.590 -2.609 1.644
H 0.133 -2.969 2.585
H 0.006 -2.585 0.868
H 0.950 -0.673 3.067
H -1.138 0.480 2.831
H -1.724 -1.161 2.574
H -2.238 0.635 0.663
H -1.556 -0.899 0.145
H -0.081 1.706 0.661
H 0.530 -0.479 -2.965
H 1.359 -0.978 -1.491
H -0.373 -1.290 -1.692
H -1.013 1.499 -2.971
H -1.427 2.310 -1.459
H -2.002 0.668 -1.772
H 1.051 2.749 -1.181
H 1.398 1.847 -2.657
H 2.198 1.405 -1.138

Harmonic vibrations (cm^-1): 40, 78, 159, 186, 214, 234, 251, 264, 268, 289, 317, 332, 353, 376, 404, 478, 522, 563, 621, 646, 780, 805, 846, 905, 919, 951, 952, 963, 972, 986, 1019, 1037, 1049, 1055, 1110, 1120, 1146, 1201, 1215, 1233, 1267, 1290, 1297, 1313, 1319, 1344, 1348, 1361, 1400, 1401, 1406, 1428, 1485, 1492, 1494, 1499, 1504, 1508, 1510, 1515, 1517, 1530, 1786, 2983, 3023, 3026, 3031, 3037, 3045, 3051, 3077, 3092, 3098, 3099, 3101, 3107, 3113, 3117, 3119, 3129, 3142
Zero-point energy: 164.8 kcal/mol
Entropy at 298.15 K (vibrations below 60 cm^-1 counted as 60): 440.9 J/(mol K)
Rotational constants (GHz): 1.733, 0.858, 0.735

### COC(=O)[C@@H]1CCCC[C@@H]1C, C9H16O2

27
COC(=O)[C@@H]1CCCC[C@@H]1C C9H16O2
C 1.965 -1.573 -2.953
O 1.102 -0.667 -2.261
C 1.412 -0.484 -0.963
O 2.345 -1.030 -0.430
C 0.436 0.451 -0.297
C 0.926 0.870 1.085
C -0.064 1.828 1.738
C -1.455 1.210 1.818
C -1.936 0.787 0.433
C -0.972 -0.181 -0.258
C -0.976 -1.559 0.397
H 2.991 -1.217 -2.923
H 1.920 -2.560 -2.500
H 1.599 -1.603 -3.973
H 0.368 1.339 -0.934
H 1.910 1.332 0.996
H 1.061 -0.015 1.708
H 0.287 2.107 2.732
H -0.116 2.749 1.150
H -2.161 1.920 2.252
H -1.431 0.346 2.485
H -2.040 1.681 -0.189
H -2.924 0.327 0.495
H -1.298 -0.306 -1.292
H -0.340 -2.258 -0.146
H -1.988 -1.965 0.403
H -0.623 -1.529 1.427

Harmonic vibrations (cm^-1): 41, 86, 116, 157, 168, 193, 219, 244, 296, 325, 329, 385, 423, 476, 494, 591, 679, 764, 797, 830, 858, 875, 912, 927, 976, 998, 1006, 1047, 1067, 1075, 1106, 1111, 1167, 1185, 1190, 1212, 1222, 1249, 1277, 1288, 1328, 1344, 1348, 1371, 1380, 1391, 1398, 1416, 1424, 1478, 1486, 1492, 1494, 1496, 1506, 1509, 1513, 1514, 1791, 3017, 3018, 3027, 3034, 3039, 3054, 3055, 3062, 3069, 3079, 3084, 3098, 3108, 3121, 3142, 3177
Zero-point energy: 151.9 kcal/mol
Entropy at 298.15 K (vibrations below 60 cm^-1 counted as 60): 435.8 J/(mol K)
Rotational constants (GHz): 2.131, 0.711, 0.630